## Reaction enthalpies from bond strengths (calculated, gas phase, 298.15 K, bond dissociation enthalpies in kJ/mol, from a machine-learned potential, ±1.7 kJ/mol)

NCN=CF + hydrogen, [H][H] → CN=CF + ammonia, N; broken C-N in NCN=CF 327, H-H in hydrogen, [H][H] 435; formed C-H in CN=CF 376, N-H in ammonia, N 449; ΔH 762 - 825 = -63 kJ/mol